Tautomers, computed (gas phase, 298.15 K, machine-learned potential, ±0.7 kcal/mol)

| tautomer A | tautomer B | ΔH (A to B) (kcal/mol) | ΔG (A to B) (kcal/mol) |
| --- | --- | --- | --- |
| C=Cc1cccc(S(=O)(=O)NCOC(=C)O)c1 | C=Cc1cccc(S(=O)(=O)NCOC(C)=O)c1 | -27.2 | -27.8 |
| C=Cc1cccc(S(=O)(=O)NC=[N+]([O-])O)c1 | C=Cc1cccc(S(=O)(=O)NC[N+](=O)[O-])c1 | -12.2 | -11.6 |
| CC(O)=CNS(=O)(=O)c1cccc(C#N)c1 | CC(=O)CNS(=O)(=O)c1cccc(C#N)c1 | -9.5 | -9.5 |
| C=C(O)CNS(=O)(=O)c1cccc(C#N)c1 | CC(=O)CNS(=O)(=O)c1cccc(C#N)c1 | -12.4 | -13.1 |
| C=C(O)CNS(=O)(=O)c1cccc(C(=O)O)c1 | CC(=O)CNS(=O)(=O)c1cccc(C(=O)O)c1 | -12.4 | -12.7 |
| CC(O)=CNS(=O)(=O)c1cccc(C(=O)O)c1 | CC(=O)CNS(=O)(=O)c1cccc(C(=O)O)c1 | -7.5 | -7.7 |
| C=C(O)CNS(=O)(=O)c1cccc(C(F)(F)F)c1 | CC(=O)CNS(=O)(=O)c1cccc(C(F)(F)F)c1 | -12.6 | -13.2 |
| CC(O)=CNS(=O)(=O)c1cccc(C(F)(F)F)c1 | CC(=O)CNS(=O)(=O)c1cccc(C(F)(F)F)c1 | -10.2 | -10.0 |
| C=C(O)CNS(=O)(=O)c1cccc(C2CC2)c1 | CC(=O)CNS(=O)(=O)c1cccc(C2CC2)c1 | -12.1 | -12.6 |
| CC(O)=CNS(=O)(=O)c1cccc(C2CC2)c1 | CC(=O)CNS(=O)(=O)c1cccc(C2CC2)c1 | -6.2 | -7.0 |